## Computed conformers (gas phase, atoms numbered as in the SMILES, hydrogens last, ±0.004 eV)

### C=CCSc1cnc2ccccc2n1

| conformer | shape | relative energy (eV) |
| --- | --- | --- |
| 1 | C1-C2-C3-S4 116°; C2-C3-S4-C5 78°; C3-S4-C5-C6 -179° | 0.000 |
| 2 | C1-C2-C3-S4 116°; C2-C3-S4-C5 -78°; C3-S4-C5-C6 168° | 0.002 |
| 3 | C1-C2-C3-S4 113°; C2-C3-S4-C5 169°; C3-S4-C5-C6 -179° | 0.025 |

### C=CO[C@@H](/C=C/Cl)[S@@](C)=O

| conformer | shape | relative energy (eV) |
| --- | --- | --- |
| 1 | C1-C2-O3-C4 -178°; C2-O3-C4-C5 161°; O3-C4-C5-C6 1°; O3-C4-S8-C9 -48° | 0.000 |
| 2 | C1-C2-O3-C4 -2°; C2-O3-C4-C5 77°; O3-C4-C5-C6 -162°; O3-C4-S8-C9 64° | 0.027 |
| 3 | C1-C2-O3-C4 -13°; C2-O3-C4-C5 89°; O3-C4-C5-C6 3°; O3-C4-S8-C9 -50° | 0.047 |
| 4 | C1-C2-O3-C4 -174°; C2-O3-C4-C5 160°; O3-C4-C5-C6 -150°; O3-C4-S8-C9 -55° | 0.051 |
| 5 | C1-C2-O3-C4 -177°; C2-O3-C4-C5 86°; O3-C4-C5-C6 1°; O3-C4-S8-C9 67° | 0.068 |

### C=CO[C@@H](/C=C/Cl)[S@](C)=O

| conformer | shape | relative energy (eV) |
| --- | --- | --- |
| 1 | C1-C2-O3-C4 -4°; C2-O3-C4-C5 78°; O3-C4-C5-C6 -168°; O3-C4-S8-C9 -68° | 0.000 |
| 2 | C1-C2-O3-C4 -10°; C2-O3-C4-C5 89°; O3-C4-C5-C6 -2°; O3-C4-S8-C9 -63° | 0.000 |
| 3 | C1-C2-O3-C4 167°; C2-O3-C4-C5 162°; O3-C4-C5-C6 -5°; O3-C4-S8-C9 -65° | 0.014 |
| 4 | C1-C2-O3-C4 168°; C2-O3-C4-C5 164°; O3-C4-C5-C6 -164°; O3-C4-S8-C9 -69° | 0.034 |
| 5 | C1-C2-O3-C4 -172°; C2-O3-C4-C5 88°; O3-C4-C5-C6 -1°; O3-C4-S8-C9 -62° | 0.048 |

### C=CO[C@@H](/C=C\Cl)[S@](C)=O

| conformer | shape | relative energy (eV) |
| --- | --- | --- |
| 1 | C1-C2-O3-C4 -3°; C2-O3-C4-C5 81°; O3-C4-C5-C6 -147°; O3-C4-S8-C9 -63° | 0.000 |
| 2 | C1-C2-O3-C4 0°; C2-O3-C4-C5 79°; O3-C4-C5-C6 -137°; O3-C4-S8-C9 50° | 0.016 |
| 3 | C1-C2-O3-C4 -171°; C2-O3-C4-C5 158°; O3-C4-C5-C6 -137°; O3-C4-S8-C9 171° | 0.026 |
| 4 | C1-C2-O3-C4 5°; C2-O3-C4-C5 156°; O3-C4-C5-C6 -148°; O3-C4-S8-C9 -64° | 0.029 |
| 5 | C1-C2-O3-C4 165°; C2-O3-C4-C5 -55°; O3-C4-C5-C6 -119°; O3-C4-S8-C9 42° | 0.066 |